# Calculated isomers of C8H14O5S (gas phase, 298.15 K, from a machine-learned potential, ±0.03 eV)

isomer: relative enthalpy (eV)
- CC(=O)CC(=O)O[C@@H](C)CS(C)(=O)=O: 0.299
- CC(=O)CCC(=O)C[C@@H](O)S(C)(=O)=O: 0.587
- CC(=O)O[C@@H]1CCC[C@@H](S(C)(=O)=O)O1: 0.370
- COC(=O)CC(=O)O[C@@H](C)C[S@](C)=O: 0.679
- CS(=O)(=O)COC(=O)OCC1CCC1: 1.485
- C[C@@H](C[S@](C)=O)OC(=O)CCC(=O)O: 0.008
- C=C[C@@H](CCO)OC(=O)CS(C)(=O)=O: 1.155
- COC(=O)C[C@@H](C)OC(=O)C[S@](C)=O: 0.542
- CC(=O)[C@@H](CCC(=O)O)CS(C)(=O)=O: 0.000
- CC(=O)OC[C@@H](C)OC(=O)C[S@](C)=O: 0.490
- C=C[C@@H](OC(=O)CCCO)S(C)(=O)=O: 1.261
- C[C@@H](CS(C)(=O)=O)OC(=O)C[C@H]1CO1: 1.541